Enthalpies of isomers, calculated (gas phase, 298.15 K)

C7H16N2O (±0.02 eV):

isomer: relative enthalpy (eV)
CN[C@H]1CC[C@@H](N(C)C)O1: 0.184
CN[C@H]1C[C@H](C)N(CO)C1: 0.135
CC(C)(N)N1CCCOC1: 0.002
CN[C@H]1C[C@H](CCO)CN1: 0.000

C9H19NOSi (±0.01 eV):

CN(C)/C=C\[C@H](C=O)[Si](C)(C)C: 0.127
CN(C)/C=C/[C@H](C=O)[Si](C)(C)C: 0.000

C9H14OS (±0.009 eV):

C=C[C@H]1C[C@@H](SC)CCC1=O: 0.006
C=C[C@H]1C[C@H](SC)CCC1=O: 0.000